# Calculated reaction enthalpies from bond strengths (gas phase, 298.15 K, bond dissociation enthalpies in kJ/mol, ±2 kJ/mol)

CC(=O)NCC=NCO + methane, C -> CCNC(C)=O + C=NCO
Broken: C-C in CC(=O)NCC=NCO 360.2, C-H in methane, C 438.0
Formed: C-C in CCNC(C)=O 349.8, C-H in C=NCO 408.0
ΔH = 798.2 - 757.8 = 40.4 kJ/mol

CC(=O)NCN=CCF + bromine, BrBr -> FCBr + CC(=O)NCN=CBr
Broken: C-C in CC(=O)NCN=CCF 385.6, Br-Br in bromine, BrBr 192.5
Formed: C-Br in FCBr 291.9, C-Br in CC(=O)NCN=CBr 307.2
ΔH = 578.1 - 599.1 = -21.0 kJ/mol

CC(=O)OCC=NCN + methane, C -> acetone, CC(C)=O + NCN=CCO
Broken: C-O in CC(=O)OCC=NCN 416.1, C-H in methane, C 438.0
Formed: C-C in acetone, CC(C)=O 352.2, O-H in NCN=CCO 454.0
ΔH = 854.1 - 806.2 = 47.9 kJ/mol